Proton affinities (computed, isolated molecules, 298.15 K, machine-learned potential, ±2 kJ/mol)

**COc1ccc(C(C)=N)cc1**

{"ion_formed": "COc1ccc(C(C)=[NH2+])cc1", "atom": "N", "proton_affinity_kj_per_mol": 982.7}
{"ion_formed": "C[OH+]c1ccc(C(C)=N)cc1", "atom": "O", "proton_affinity_kj_per_mol": 776.4}

**CC(=O)c1cc(C(C)(C)C)on1**

{"ion_formed": "CC(=O)c1cc(C(C)(C)C)o[nH+]1", "atom": "N", "proton_affinity_kj_per_mol": 871.9}
{"ion_formed": "CC(=[OH+])c1cc(C(C)(C)C)on1", "atom": "O", "proton_affinity_kj_per_mol": 837.0}

**COCC=CC=CCO**

{"ion_formed": "C[OH+]CC=CC=CCO", "atom": "O", "proton_affinity_kj_per_mol": 857.9}
{"ion_formed": "COCC=CC=CC[OH2+]", "atom": "O", "proton_affinity_kj_per_mol": 849.1}

**C#CC1CCC(C(F)(F)F)C(C(N)=O)C1**

{"ion_formed": "C#CC1CCC(C(F)(F)F)C(C(N)=[OH+])C1", "atom": "O", "proton_affinity_kj_per_mol": 882.2}

**FC(F)CNc1ncsn1**

{"ion_formed": "FC(F)CNc1ncs[nH+]1", "atom": "N", "proton_affinity_kj_per_mol": 885.8}
{"ion_formed": "FC(F)CNc1nsc[nH+]1", "atom": "N", "proton_affinity_kj_per_mol": 878.2}
{"ion_formed": "FC(F)C[NH2+]c1ncsn1", "atom": "N", "proton_affinity_kj_per_mol": 843.5}

**O=C(Oc1cncnc1)C1CCNC1**

{"ion_formed": "O=C(Oc1cncnc1)C1CC[NH2+]C1", "atom": "N", "proton_affinity_kj_per_mol": 946.3}
{"ion_formed": "O=C(Oc1cnc[nH+]c1)C1CCNC1", "atom": "N", "proton_affinity_kj_per_mol": 909.9}

**BrCC=C=CC1CO1**

{"ion_formed": "BrCC=C=CC1C[OH+]1", "atom": "O", "proton_affinity_kj_per_mol": 837.5}

**[N-]=[N+]=NCC1CO1**

{"ion_formed": "[N-]=[N+]=NCC1C[OH+]1", "atom": "O", "proton_affinity_kj_per_mol": 805.4}

**C=CCC(=O)CCl**

{"ion_formed": "C=CCC(=[OH+])CCl", "atom": "O", "proton_affinity_kj_per_mol": 815.8}

**CC(=O)OCOC(=O)Cc1ccccc1**

{"ion_formed": "CC(=O)OCOC(=[OH+])Cc1ccccc1", "atom": "O", "proton_affinity_kj_per_mol": 864.3}
{"ion_formed": "CC(=[OH+])OCOC(=O)Cc1ccccc1", "atom": "O", "proton_affinity_kj_per_mol": 861.0}
{"ion_formed": "CC(=O)[OH+]COC(=O)Cc1ccccc1", "atom": "O", "proton_affinity_kj_per_mol": 786.2}